Heats of reaction (calculated, isolated molecules, 298.15 K, ±0.7 kcal/mol):

reaction: heat of reaction (kcal/mol), ΔG (kcal/mol), log10 K
- NC(=O)c1ccnc(Cc2ccccc2)c1 + O[N+](=O)[O-] → NC(=O)c1ccnc(Cc2ccc([N+](=O)[O-])cc2)c1 + O: -30.8, -29.1, 21.3
- NC(=O)c1ccnc(Cc2ccccc2)c1 + ClCl → NC(=O)c1cc(Cl)nc(Cc2ccccc2)c1 + Cl: -30.4, -29.7, 21.7
- NC(=O)c1ccnc(Cc2ccccc2)c1 + C → Cc1ccnc(Cc2ccccc2)c1 + NC=O: 6.8, 3.5, -2.5
- NC(=O)c1ccnc(Cc2ccccc2)c1 + O → N + O=C(O)c1ccnc(Cc2ccccc2)c1: 0.8, 1.0, -0.7
- NC(=O)c1ccnc(Cc2ccccc2)c1 + O[N+](=O)[O-] → NC(=O)c1ccnc(Cc2ccccc2[N+](=O)[O-])c1 + O: -30.3, -27.8, 20.4
- NC(=O)c1ccnc(Cc2ccccc2)c1 + ClCl → NC(=O)c1ccnc(Cc2ccccc2Cl)c1 + Cl: -30.3, -29.3, 21.5
- NC(=O)c1ccnc(Cc2ccccc2)c1 + ClCl → NC(=O)c1ccnc(C(Cl)c2ccccc2)c1 + Cl: -27.6, -26.8, 19.7
- NCc1cc(Br)ccn1 + ClCl → NC(Cl)c1cc(Br)ccn1 + Cl: -34.3, -33.2, 24.3
- NCc1cc(Br)ccn1 + O[N+](=O)[O-] → NCc1cc(Br)c([N+](=O)[O-])cn1 + O: -22.4, -21.0, 15.4
- NCc1cc(Br)ccn1 + ClCl → NCc1nccc(Br)c1Cl + Cl: -26.7, -26.1, 19.1
- NCc1cc(Br)ccn1 + ClCl → NCc1cc(Br)cc(Cl)n1 + Cl: -29.9, -29.5, 21.6
- NCc1cc(Br)ccn1 + O[N+](=O)[O-] → NCc1nccc(Br)c1[N+](=O)[O-] + O: -22.0, -20.4, 14.9
- NCc1cc(Br)ccn1 + Cl → NCc1cc(Cl)ccn1 + Br: 0.9, 0.9, -0.7
- NCc1cc(C(=O)O)ccn1 + ClCl → NCc1cc(C(=O)O)c(Cl)cn1 + Cl: -23.4, -22.9, 16.8
- NCc1cc(C(=O)O)ccn1 → NCc1ccccn1 + O=C=O: -5.2, -16.0, 11.7
- NCc1cc(C(=O)O)ccn1 + O[N+](=O)[O-] → NCc1nccc(C(=O)O)c1[N+](=O)[O-] + O: -21.1, -19.3, 14.1
- NCc1cc(C(=O)O)ccn1 + ClCl → NC(Cl)c1cc(C(=O)O)ccn1 + Cl: -34.4, -33.4, 24.5
- NCc1cc(C(=O)O)ccn1 + ClCl → NCc1cc(C(=O)O)cc(Cl)n1 + Cl: -30.4, -29.9, 21.9
- NCc1cc(C(=O)O)ccn1 + CN → CNC(=O)c1ccnc(CN)c1 + O: -6.8, -6.3, 4.6
- NCc1cc(C(=O)O)ccn1 + O[N+](=O)[O-] → NCc1cc(C(=O)O)cc([N+](=O)[O-])n1 + O: -27.9, -26.5, 19.4